Reaction enthalpies from bond strengths, calculated (gas phase, 298.15 K, bond dissociation enthalpies in kJ/mol, ±1.9 kJ/mol):

C=C(C)CC(N)=S + hydrogen chloride (Cl) -> NCl + C=C(C)CC=S: ΔH 208.4 kJ/mol
  broken: N-C in C=C(C)CC(N)=S 416.0, Cl-H in hydrogen chloride (Cl) 431.1
  formed: N-Cl in NCl 256.4, C-H in C=C(C)CC=S 382.3